Proton affinities, calculated (gas phase, 298.15 K, machine-learned potential, ±1.9 kJ/mol)

**O=C1OCC1[SiH3]**

| ion formed | atom | proton affinity (kJ/mol) |
| --- | --- | --- |
| [OH+]=C1OCC1[SiH3] | O | 809 |

**O=CC1COC1=O**

| ion formed | atom | proton affinity (kJ/mol) |
| --- | --- | --- |
| O=CC1COC1=[OH+] | O | 771 |
| O=C1OCC1C=[OH+] | O | 745 |

**C=C(C)C1CCOC1=O**

| ion formed | atom | proton affinity (kJ/mol) |
| --- | --- | --- |
| C=C(C)C1CCOC1=[OH+] | O | 852 |

**C=CC1CCOC1=O**

| ion formed | atom | proton affinity (kJ/mol) |
| --- | --- | --- |
| C=CC1CCOC1=[OH+] | O | 845 |

**C=CC1COC(=O)C1**

| ion formed | atom | proton affinity (kJ/mol) |
| --- | --- | --- |
| C=CC1COC(=[OH+])C1 | O | 842 |

**CC#CC1CCOC1=O**

| ion formed | atom | proton affinity (kJ/mol) |
| --- | --- | --- |
| CC#CC1CCOC1=[OH+] | O | 849 |

**CC#CC1COC(=O)C1**

| ion formed | atom | proton affinity (kJ/mol) |
| --- | --- | --- |
| CC#CC1COC(=[OH+])C1 | O | 840 |

**CC1CCOC1=O**

| ion formed | atom | proton affinity (kJ/mol) |
| --- | --- | --- |
| CC1CCOC1=[OH+] | O | 845 |